Electron affinities of radicals, computed (gas phase, 298.15 K, machine-learned potential, ±2 kJ/mol)

radical: anion; electron affinity (kJ/mol)
COC(=O)[C]1COOC1: COC(=O)[C-]1COOC1; 188
C#Cc1cccc(C(=O)[CH]F)c1: C#Cc1cccc(C(=O)[CH-]F)c1; 212
[CH2]C(=O)c1cc(Br)ccn1: [CH2-]C(=O)c1cc(Br)ccn1; 217
[CH2]S(=O)(=O)c1cccc(NCCN)c1: [CH2-]S(=O)(=O)c1cccc(NCCN)c1; 218
[CH2]C(=O)NCSC[N+](=O)[O-]: [CH2-]C(=O)NCSC[N+](=O)[O-]; 219
[CH2]C(=O)OC(F)CCO: [CH2-]C(=O)OC(F)CCO; 225
CC(=O)OC(F)CC[O]: CC(=O)OC(F)CC[O-]; 225
CS(=O)(=O)c1cccc([N]CCN)c1: CS(=O)(=O)c1cccc([N-]CCN)c1; 233
CC(=O)[CH]NS(=O)(=O)c1cccc(CO)c1: CC(=O)[CH-]NS(=O)(=O)c1cccc(CO)c1; 256
CSC12CCC3=C[N]C=C3CC1CC(CCCc1nc[nH]n1)C2: CSC12CCc3c[n-]cc3CC1CC(CCCc1nc[nH]n1)C2; 260
CC(=O)CNS(=O)(=O)c1cccc(C[O])c1: CC(=O)CNS(=O)(=O)c1cccc(C[O-])c1; 286
[CH2]C(=O)CNS(=O)(=O)c1cccc(CO)c1: [CH2-]C(=O)CNS(=O)(=O)c1cccc(CO)c1; 286
COC1CC(C(C)C)CCC1(Cl)B(O)OC[O]: COC1CC(C(C)C)CCC1(Cl)B(O)OC[O-]; 322
CC(=O)[N]CSC[N+](=O)[O-]: CC(=O)[N-]CSC[N+](=O)[O-]; 331
CSC12CCc3c[nH]cc3CC1CC(CCCC1=N[N]C=N1)C2: CSC12CCc3c[nH]cc3CC1CC(CCCc1nc[n-]n1)C2; 340
[C]#Cc1cccc(C(=O)CF)c1: [C-]#Cc1cccc(C(=O)CF)c1; 346
CC(=O)C[N]S(=O)(=O)c1cccc(CO)c1: CC(=O)C[N-]S(=O)(=O)c1cccc(CO)c1; 355
COC1CC(C(C)C)CCC1(Cl)B([O])OCO: COC1CC(C(C)C)CCC1(Cl)B([O-])OCO; 390